# Computed effects of one substituent (gas phase, 298.15 K, ±0.02 eV)

## Bond dissociation enthalpy

| substituent | molecule | product | bond dissociation enthalpy (eV) |
| --- | --- | --- | --- |
| H | COCCCN=O | COC[CH]CN=O + [H] | 4.318 |
| methylthio | COCCC(N=O)SC | COC[CH]C(N=O)SC + [H] | 4.322 |
| trimethylsilyl | COCCC(N=O)[Si](C)(C)C | COC[CH]C(N=O)[Si](C)(C)C + [H] | 4.179 |
| cyanomethyl | COCCC(CC#N)N=O | COC[CH]C(CC#N)N=O + [H] | 4.294 |
| 4-(trifluoromethyl)phenyl | COCCC(N=O)c1ccc(C(F)(F)F)cc1 | COC[CH]C(N=O)c1ccc(C(F)(F)F)cc1 + [H] | 4.391 |
| fluoro | COCCC(F)N=O | COC[CH]C(F)N=O + [H] | 4.299 |

## Deprotonation enthalpy

| substituent | molecule | product | deprotonation enthalpy (eV) |
| --- | --- | --- | --- |
| aminomethyl | NCC(N)C(=O)NCO | NC[C-](N)C(=O)NCO | 15.945 |
| hydroxymethyl | NC(CO)C(=O)NCO | N[C-](CO)C(=O)NCO | 15.759 |
| chloro | NC(Cl)C(=O)NCO | N[C-](Cl)C(=O)NCO | 15.728 |
| acetamido | CC(=O)NC(N)C(=O)NCO | CC(=O)N[C-](N)C(=O)NCO | 15.695 |
| cyclopropyl | NC(C(=O)NCO)C1CC1 | N[C-](C(=O)NCO)C1CC1 | 15.977 |
| methoxy | COC(N)C(=O)NCO | CO[C-](N)C(=O)NCO | 16.026 |
| phenyl | NC(C(=O)NCO)c1ccccc1 | N[C-](C(=O)NCO)c1ccccc1 | 15.253 |
| methyl | CC(N)C(=O)NCO | C[C-](N)C(=O)NCO | 15.996 |
| carbamoyl | NC(=O)C(N)C(=O)NCO | NC(=O)[C-](N)C(=O)NCO | 14.944 |
| benzyl | NC(Cc1ccccc1)C(=O)NCO | N[C-](Cc1ccccc1)C(=O)NCO | 15.809 |
| carboxy | NC(C(=O)O)C(=O)NCO | N[C-](C(=O)O)C(=O)NCO | 14.533 |
| tert-butyl | CC(C)(C)C(N)C(=O)NCO | CC(C)(C)[C-](N)C(=O)NCO | 16.021 |
| methoxycarbonyl | COC(=O)C(N)C(=O)NCO | COC(=O)[C-](N)C(=O)NCO | 14.809 |
| amino | NC(N)C(=O)NCO | N[C-](N)C(=O)NCO | 16.076 |
| formyl | NC(C=O)C(=O)NCO | N[C-](C=O)C(=O)NCO | 14.524 |
| H | NCC(=O)NCO | N[CH-]C(=O)NCO | 16.058 |
| ethynyl | C#CC(N)C(=O)NCO | C#C[C-](N)C(=O)NCO | 15.133 |
| isopropyl | CC(C)C(N)C(=O)NCO | CC(C)[C-](N)C(=O)NCO | 16.008 |
| acetyl | CC(=O)C(N)C(=O)NCO | CC(=O)[C-](N)C(=O)NCO | 14.682 |
| 2-hydroxyethyl | NC(CCO)C(=O)NCO | N[C-](CCO)C(=O)NCO | 15.593 |

| substituent | molecule | product | deprotonation enthalpy (eV) |
| --- | --- | --- | --- |
| acetoxy | CC(=O)Oc1ccc2c(C(C)=O)c[nH]c2c1 | CC(=O)Oc1ccc2c(C(C)=O)c[n-]c2c1 | 14.387 |
| cyano | CC(=O)c1c[nH]c2cc(C#N)ccc12 | CC(=O)c1c[n-]c2cc(C#N)ccc12 | 14.088 |
| H | CC(=O)c1c[nH]c2ccccc12 | CC(=O)c1c[n-]c2ccccc12 | 14.590 |
| ethyl | CCc1ccc2c(C(C)=O)c[nH]c2c1 | CCc1ccc2c(C(C)=O)c[n-]c2c1 | 14.610 |
| methyl | CC(=O)c1c[nH]c2cc(C)ccc12 | CC(=O)c1c[n-]c2cc(C)ccc12 | 14.625 |
| dimethylamino | CC(=O)c1c[nH]c2cc(N(C)C)ccc12 | CC(=O)c1c[n-]c2cc(N(C)C)ccc12 | 14.631 |
| methylsulfonyl | CC(=O)c1c[nH]c2cc(S(C)(=O)=O)ccc12 | CC(=O)c1c[n-]c2cc(S(C)(=O)=O)ccc12 | 14.108 |
| trifluoromethyl | CC(=O)c1c[nH]c2cc(C(F)(F)F)ccc12 | CC(=O)c1c[n-]c2cc(C(F)(F)F)ccc12 | 14.235 |
| ethynyl | C#Cc1ccc2c(C(C)=O)c[nH]c2c1 | C#Cc1ccc2c(C(C)=O)c[n-]c2c1 | 14.389 |
| methoxy | COc1ccc2c(C(C)=O)c[nH]c2c1 | COc1ccc2c(C(C)=O)c[n-]c2c1 | 14.605 |
| bromo | CC(=O)c1c[nH]c2cc(Br)ccc12 | CC(=O)c1c[n-]c2cc(Br)ccc12 | 14.339 |
| carboxy | CC(=O)c1c[nH]c2cc(C(=O)O)ccc12 | CC(=O)c1c[n-]c2cc(C(=O)O)ccc12 | 14.283 |
| vinyl | C=Cc1ccc2c(C(C)=O)c[nH]c2c1 | C=Cc1ccc2c(C(C)=O)c[n-]c2c1 | 14.486 |
| formyl | CC(=O)c1c[nH]c2cc(C=O)ccc12 | CC(=O)c1c[n-]c2cc(C=O)ccc12 | 14.207 |
| isopropyl | CC(=O)c1c[nH]c2cc(C(C)C)ccc12 | CC(=O)c1c[n-]c2cc(C(C)C)ccc12 | 14.600 |
| chloro | CC(=O)c1c[nH]c2cc(Cl)ccc12 | CC(=O)c1c[n-]c2cc(Cl)ccc12 | 14.365 |
| methoxycarbonyl | COC(=O)c1ccc2c(C(C)=O)c[nH]c2c1 | COC(=O)c1ccc2c(C(C)=O)c[n-]c2c1 | 14.339 |
| aminomethyl | CC(=O)c1c[nH]c2cc(CN)ccc12 | CC(=O)c1c[n-]c2cc(CN)ccc12 | 14.516 |
| nitro | CC(=O)c1c[nH]c2cc([N+](=O)[O-])ccc12 | CC(=O)c1c[n-]c2cc([N+](=O)[O-])ccc12 | 14.041 |
| mercapto | CC(=O)c1c[nH]c2cc(S)ccc12 | CC(=O)c1c[n-]c2cc(S)ccc12 | 14.407 |